Calculated tautomeric equilibria (isolated molecules, 298.15 K, ±0.02 eV)

tautomer A: tautomer B, ΔH (A to B) (eV), ΔG (A to B) (eV)
CC(C)C1CC(Cl)OC1=O: CC(C)C1=C(O)OC(Cl)C1, 1.010, 0.979